## Reaction enthalpies from bond strengths (computed, isolated molecules, 298.15 K, bond dissociation enthalpies in kJ/mol, machine-learned potential, ±2 kJ/mol)

FN1CCOC(Br)C1 + chlorine, ClCl -> hydrogen chloride, Cl + FN1CC(Cl)OC(Br)C1: ΔH -125.3 kJ/mol
  broken: H-C in FN1CCOC(Br)C1 407.6, Cl-Cl in chlorine, ClCl 242.0
  formed: H-Cl in hydrogen chloride, Cl 431.1, C-Cl in FN1CC(Cl)OC(Br)C1 343.8

COc1cc(CN)[nH]n1 + chloromethane, CCl -> methane, C + NCc1cc(OCCl)n[nH]1: ΔH -24.3 kJ/mol
  broken: H-C in COc1cc(CN)[nH]n1 411.3, C-Cl in chloromethane, CCl 349.7
  formed: H-C in methane, C 438.0, C-Cl in NCc1cc(OCCl)n[nH]1 347.3